Conformers, calculated (gas phase, atoms numbered as in the SMILES, hydrogens last, ±0.4 kJ/mol):

**C[C@@H](Cc1ccc(Cl)cc1)OC(=O)CF**

conformer  shape                                                                                              energy above the lowest (kJ/mol)
1          C1-C2-C3-C4 -177°; C2-C3-C4-C5 92°; C1-C2-O11-C12 87°; C2-O11-C12-O13 -2°; O11-C12-C14-F15 -1°     0.0
2          C1-C2-C3-C4 -71°; C2-C3-C4-C5 -75°; C1-C2-O11-C12 157°; C2-O11-C12-O13 -1°; O11-C12-C14-F15 -179°  0.1
3          C1-C2-C3-C4 176°; C2-C3-C4-C5 85°; C1-C2-O11-C12 134°; C2-O11-C12-O13 -8°; O11-C12-C14-F15 -6°     0.4
4          C1-C2-C3-C4 -178°; C2-C3-C4-C5 -96°; C1-C2-O11-C12 86°; C2-O11-C12-O13 -2°; O11-C12-C14-F15 178°   1.4
5          C1-C2-C3-C4 53°; C2-C3-C4-C5 -103°; C1-C2-O11-C12 81°; C2-O11-C12-O13 0°; O11-C12-C14-F15 -5°      2.1

**C[C@@H](Cc1ccc(Cl)cc1)OC(=O)CN(C)C**

conformer  shape                                                                                             energy above the lowest (kJ/mol)
1          C1-C2-C3-C4 -71°; C2-C3-C4-C5 104°; C1-C2-O11-C12 157°; C2-O11-C12-O13 0°; O11-C12-C14-N15 178°   0.0
2          C1-C2-C3-C4 -177°; C2-C3-C4-C5 85°; C1-C2-O11-C12 89°; C2-O11-C12-O13 -1°; O11-C12-C14-N15 -178°  0.7
3          C1-C2-C3-C4 67°; C2-C3-C4-C5 89°; C1-C2-O11-C12 163°; C2-O11-C12-O13 -2°; O11-C12-C14-N15 -176°   2.0
4          C1-C2-C3-C4 -72°; C2-C3-C4-C5 103°; C1-C2-O11-C12 157°; C2-O11-C12-O13 -1°; O11-C12-C14-N15 179°  2.3
5          C1-C2-C3-C4 -69°; C2-C3-C4-C5 -75°; C1-C2-O11-C12 156°; C2-O11-C12-O13 -2°; O11-C12-C14-N15 175°  2.5